Computed positions (Å), relaxed molecules. Atoms in the order of the SMILES, hydrogens last

## CO[C@@H]1C=CCC[C@@H]1c1ccc(F)cc1

atom x y z
C1 0.326 1.570 -2.083
O2 1.187 0.892 -1.189
C3 0.920 1.169 0.184
C4 2.221 1.512 0.849
C5 2.849 0.696 1.697
C6 2.336 -0.665 2.061
C7 1.267 -1.135 1.082
C8 0.239 -0.028 0.869
C9 -0.992 -0.465 0.119
C10 -2.241 0.045 0.473
C11 -3.391 -0.289 -0.234
C12 -3.271 -1.151 -1.307
F13 -4.374 -1.484 -2.001
C14 -2.055 -1.689 -1.687
C15 -0.918 -1.341 -0.967
H16 -0.722 1.321 -1.905
H17 0.601 1.254 -3.085
H18 0.454 2.653 -2.002
H19 0.248 2.032 0.242
H20 2.659 2.468 0.588
H21 3.781 1.018 2.145
H22 1.925 -0.639 3.076
H23 3.167 -1.371 2.089
H24 1.738 -1.376 0.127
H25 0.780 -2.039 1.449
H26 -0.082 0.326 1.855
H27 -2.318 0.720 1.317
H28 -4.360 0.102 0.036
H29 -2.007 -2.362 -2.530
H30 0.038 -1.744 -1.266

Bonds of each atom but hydrogen, with their lengths:
C1: O2 1.414, H16 1.092, H17 1.086, H18 1.094
O2: C1 1.414, C3 1.426
C3: O2 1.426, C4 1.501, C8 1.538, H19 1.095
C4: C3 1.501, C5 1.334, H20 1.083
C5: C4 1.334, C6 1.499, H21 1.083
C6: C5 1.499, C7 1.524, H22 1.095, H23 1.091
C7: C6 1.524, C8 1.526, H24 1.092, H25 1.090
C8: C3 1.538, C7 1.526, C9 1.506, H26 1.096
C9: C8 1.506, C10 1.395, C15 1.397
C10: C9 1.395, C11 1.391, H27 1.083
C11: C10 1.391, C12 1.382, H28 1.079
C12: C11 1.382, F13 1.345, C14 1.383
F13: C12 1.345
C14: C12 1.383, C15 1.390, H29 1.080
C15: C9 1.397, C14 1.390, H30 1.080

Angles: C1–O2–C3 114°, O2–C3–C4 108°, O2–C3–C8 111°, C4–C3–C8 111°, C3–C4–C5 123°, C4–C5–C6 123°, C5–C6–C7 111°, C6–C7–C8 110°, C3–C8–C7 109°, C3–C8–C9 111°, C7–C8–C9 114°, C8–C9–C10 120°, C8–C9–C15 122°, C10–C9–C15 118°, C9–C10–C11 122°, C10–C11–C12 118°, C11–C12–F13 119°, C11–C12–C14 122°, F13–C12–C14 119°, C12–C14–C15 119°, C9–C15–C14 121°

## N#CCNC(=O)Nc1ccc([N+](=O)[O-])cc1

atom x y z
N1 2.379 -4.892 -0.320
C2 2.800 -3.898 0.093
C3 3.352 -2.614 0.559
N4 2.769 -1.474 -0.114
C5 1.542 -1.029 0.356
O6 1.064 -1.425 1.396
N7 0.977 -0.077 -0.460
C8 -0.238 0.591 -0.266
C9 -1.188 0.194 0.679
C10 -2.377 0.901 0.786
C11 -2.609 1.985 -0.044
N12 -3.868 2.721 0.078
O13 -4.666 2.348 0.925
O14 -4.044 3.668 -0.678
C15 -1.681 2.390 -0.990
C16 -0.495 1.688 -1.096
H17 4.427 -2.618 0.398
H18 3.156 -2.514 1.623
H19 2.915 -1.437 -1.109
H20 1.557 0.294 -1.192
H21 -0.992 -0.646 1.320
H22 -3.126 0.615 1.507
H23 -1.892 3.238 -1.622
H24 0.240 1.992 -1.829

Bonds of each atom but hydrogen, with their lengths:
N1: C2 1.156
C2: N1 1.156, C3 1.473
C3: C2 1.473, N4 1.447, H17 1.087, H18 1.087
N4: C3 1.447, C5 1.387, H19 1.006
C5: N4 1.387, O6 1.211, N7 1.375
O6: C5 1.211
N7: C5 1.375, C8 1.400, H20 1.005
C8: N7 1.400, C9 1.398, C16 1.399
C9: C8 1.398, C10 1.387, H21 1.075
C10: C9 1.387, C11 1.385, H22 1.078
C11: C10 1.385, N12 1.463, C15 1.386
N12: C11 1.463, O13 1.222, O14 1.224
O13: N12 1.222
O14: N12 1.224
C15: C11 1.386, C16 1.382, H23 1.078
C16: C8 1.399, C15 1.382, H24 1.082

Angles: N1–C2–C3 177°, C2–C3–N4 113°, C3–N4–C5 117°, N4–C5–O6 122°, N4–C5–N7 113°, O6–C5–N7 125°, C5–N7–C8 127°, N7–C8–C9 123°, N7–C8–C16 117°, C9–C8–C16 120°, C8–C9–C10 119°, C9–C10–C11 120°, C10–C11–N12 119°, C10–C11–C15 122°, N12–C11–C15 119°, C11–N12–O13 118°, C11–N12–O14 117°, O13–N12–O14 125°, C11–C15–C16 119°, C8–C16–C15 121°